## Geometry (computed, gas phase, Å, at the energy minimum)

### COc1cnc(Br)nc1, C5H5BrN2O

14
COc1cnc(Br)nc1 C5H5BrN2O
N -1.5876 -1.6372 -0.8217
O 1.6039 -0.2901 0.0690
N -1.9403 0.5712 -0.0142
C 2.1438 0.9051 0.6121
H 0.3573 -2.3303 -0.8622
C -0.2853 -1.4953 -0.6157
H 1.9429 1.7559 -0.0401
H 1.7370 1.0998 1.6052
C -0.6224 0.7061 0.1914
C 0.2652 -0.3205 -0.0994
C -2.3368 -0.5849 -0.5042
Br -4.1910 -0.7789 -0.7952
H 3.2131 0.7437 0.6813
H -0.2997 1.6553 0.5938

Rotational constants (GHz): 5.103, 0.486, 0.445

### COc1cnc(C(=O)O)nc1, C6H6N2O3

17
COc1cnc(C(=O)O)nc1 C6H6N2O3
C 0.1511 1.0078 0.1686
O 2.2964 -0.1228 -0.1164
C 0.9526 -0.1088 -0.0579
O -3.9547 0.4939 0.2391
C 2.9584 1.1214 0.0722
C 0.2982 -1.3280 -0.2402
H 4.0173 0.9071 -0.0121
C -1.7012 -0.2828 0.0220
H 2.6660 1.8377 -0.6958
N -1.1799 0.9185 0.2083
H 2.7435 1.5301 1.0599
H -2.8321 -2.2225 -0.2667
H 0.5704 1.9918 0.3232
H 0.8693 -2.2294 -0.4184
O -3.6259 -1.6778 -0.1418
C -3.2071 -0.4202 0.0563
N -1.0223 -1.4159 -0.2004

Rotational constants (GHz): 3.608, 0.606, 0.520